**Computed electron affinities of radicals (isolated molecules, 298.15 K, ±0.6 kcal/mol)**

radical                        anion                           electron affinity (kcal/mol)
[CH2]C(=O)Nc1cccnc1C(=O)OC     [CH2-]C(=O)Nc1cccnc1C(=O)OC     49.4
COC(=O)c1ncccc1[S]             COC(=O)c1ncccc1[S-]             65.2
COC(=O)c1ncccc1[N]C(C)=O       COC(=O)c1ncccc1[N-]C(C)=O       72.8
COP(=O)(OC)Oc1ncccc1C([NH])=O  COP(=O)(OC)Oc1ncccc1C([NH-])=O  77.6